**Conformers, computed (isolated molecules, atoms numbered as in the SMILES, hydrogens last, from a machine-learned potential, ±0.1 kcal/mol)**

C[C@H](c1cncnc1)c1cccc2ncccc12:

{"conformer": "1", "shape": "C1-C2-C3-C4 88°; C1-C2-C9-C10 14°", "energy_above_the_lowest_kcal_per_mol": 0.00}
{"conformer": "2", "shape": "C1-C2-C3-C4 166°; C1-C2-C9-C10 97°", "energy_above_the_lowest_kcal_per_mol": 0.89}
{"conformer": "3", "shape": "C1-C2-C3-C4 8°; C1-C2-C9-C10 -109°", "energy_above_the_lowest_kcal_per_mol": 1.26}

C[C@H](c1cncnn1)[C@H]1CC[C@@H](/C=N\O)C1:

{"conformer": "1", "shape": "C1-C2-C3-C4 117°; C1-C2-C9-C10 -179°; C11-C12-C13-N14 -122°; C13-N14-O15-H30 180°", "energy_above_the_lowest_kcal_per_mol": 0.00}
{"conformer": "2", "shape": "C1-C2-C3-C4 116°; C1-C2-C9-C10 -179°; C11-C12-C13-N14 -80°; C13-N14-O15-H30 -178°", "energy_above_the_lowest_kcal_per_mol": 0.06}
{"conformer": "3", "shape": "C1-C2-C3-C4 121°; C1-C2-C9-C10 -179°; C11-C12-C13-N14 -166°; C13-N14-O15-H30 177°", "energy_above_the_lowest_kcal_per_mol": 0.07}
{"conformer": "4", "shape": "C1-C2-C3-C4 -62°; C1-C2-C9-C10 180°; C11-C12-C13-N14 -91°; C13-N14-O15-H30 -179°", "energy_above_the_lowest_kcal_per_mol": 0.34}
{"conformer": "5", "shape": "C1-C2-C3-C4 119°; C1-C2-C9-C10 -178°; C11-C12-C13-N14 55°; C13-N14-O15-H30 -179°", "energy_above_the_lowest_kcal_per_mol": 0.55}

C[C@H](c1cncnn1)[C@@H]1CC[C@H](/C=N/O)C1:

{"conformer": "1", "shape": "C1-C2-C3-C4 116°; C1-C2-C9-C10 -59°; C11-C12-C13-N14 -113°; C13-N14-O15-H30 178°", "energy_above_the_lowest_kcal_per_mol": 0.00}
{"conformer": "2", "shape": "C1-C2-C3-C4 -41°; C1-C2-C9-C10 -178°; C11-C12-C13-N14 -120°; C13-N14-O15-H30 -175°", "energy_above_the_lowest_kcal_per_mol": 0.16}
{"conformer": "3", "shape": "C1-C2-C3-C4 120°; C1-C2-C9-C10 -61°; C11-C12-C13-N14 123°; C13-N14-O15-H30 -179°", "energy_above_the_lowest_kcal_per_mol": 0.37}
{"conformer": "4", "shape": "C1-C2-C3-C4 -60°; C1-C2-C9-C10 -62°; C11-C12-C13-N14 120°; C13-N14-O15-H30 180°", "energy_above_the_lowest_kcal_per_mol": 0.76}

C[C@H](c1cncnn1)c1cncn1[Si](C)(C)C:

{"conformer": "1", "shape": "C1-C2-C3-C4 -78°; C1-C2-C9-C10 10°; C12-N13-Si14-C15 -21°", "energy_above_the_lowest_kcal_per_mol": 0.00}
{"conformer": "2", "shape": "C1-C2-C3-C4 -96°; C1-C2-C9-C10 24°; C12-N13-Si14-C15 -106°", "energy_above_the_lowest_kcal_per_mol": 0.60}
{"conformer": "3", "shape": "C1-C2-C3-C4 -96°; C1-C2-C9-C10 23°; C12-N13-Si14-C15 -109°", "energy_above_the_lowest_kcal_per_mol": 0.61}

C[C@H](c1cncnn1)n1cc2ccccc2n1:

{"conformer": "1", "shape": "C1-C2-C3-C4 -67°; C1-C2-N9-C10 -137°", "energy_above_the_lowest_kcal_per_mol": 0.00}
{"conformer": "2", "shape": "C1-C2-C3-C4 -99°; C1-C2-N9-C10 -143°", "energy_above_the_lowest_kcal_per_mol": 0.18}
{"conformer": "3", "shape": "C1-C2-C3-C4 -113°; C1-C2-N9-C10 -142°", "energy_above_the_lowest_kcal_per_mol": 0.24}
{"conformer": "4", "shape": "C1-C2-C3-C4 -125°; C1-C2-N9-C10 35°", "energy_above_the_lowest_kcal_per_mol": 0.72}
{"conformer": "5", "shape": "C1-C2-C3-C4 177°; C1-C2-N9-C10 45°", "energy_above_the_lowest_kcal_per_mol": 1.01}

C[C@H](c1cnco1)c1ccn(B(O)O)c1CN:

{"conformer": "1", "shape": "C1-C2-C3-C4 124°; C1-C2-C8-C9 13°; C10-N11-B12-O13 159°; N11-B12-O13-H26 -10°; N11-B12-O14-H27 176°; hydrogen bond O13-H···N17 1.77 Å", "energy_above_the_lowest_kcal_per_mol": 0.00}
{"conformer": "2", "shape": "C1-C2-C3-C4 -132°; C1-C2-C8-C9 -120°; C10-N11-B12-O13 161°; N11-B12-O13-H26 -10°; N11-B12-O14-H27 176°; hydrogen bond O13-H···N17 1.76 Å", "energy_above_the_lowest_kcal_per_mol": 0.40}
{"conformer": "3", "shape": "C1-C2-C3-C4 115°; C1-C2-C8-C9 27°; C10-N11-B12-O13 17°; N11-B12-O13-H26 -176°; N11-B12-O14-H27 10°; hydrogen bond O14-H···N17 1.75 Å", "energy_above_the_lowest_kcal_per_mol": 0.94}
{"conformer": "4", "shape": "C1-C2-C3-C4 -7°; C1-C2-C8-C9 90°; C10-N11-B12-O13 17°; N11-B12-O13-H26 8°; N11-B12-O14-H27 -178°", "energy_above_the_lowest_kcal_per_mol": 8.66}
{"conformer": "5", "shape": "C1-C2-C3-C4 118°; C1-C2-C8-C9 41°; C10-N11-B12-O13 3°; N11-B12-O13-H26 -178°; N11-B12-O14-H27 -177°", "energy_above_the_lowest_kcal_per_mol": 10.44}